# Conformers of C=C[C@H](N)N/C=C/C1CCC1 (calculated, gas phase, atoms numbered as in the SMILES, hydrogens last, from a machine-learned potential, ±0.4 kJ/mol)

| conformer | shape | ΔE (kJ/mol) |
| --- | --- | --- |
| 1 | C1-C2-C3-N4 -9°; C2-C3-N4-H16 -60°; C2-C3-N5-C6 -172°; C3-N5-C6-C7 16°; C6-C7-C8-C9 -125° | 0.0 |
| 2 | C1-C2-C3-N4 -121°; C2-C3-N4-H16 54°; C2-C3-N5-C6 -68°; C3-N5-C6-C7 -14°; C6-C7-C8-C9 -129° | 2.7 |
| 3 | C1-C2-C3-N4 -127°; C2-C3-N4-H16 -62°; C2-C3-N5-C6 -160°; C3-N5-C6-C7 -11°; C6-C7-C8-C9 127° | 6.6 |
| 4 | C1-C2-C3-N4 -123°; C2-C3-N4-H16 -50°; C2-C3-N5-C6 -67°; C3-N5-C6-C7 144°; C6-C7-C8-C9 -124° | 10.6 |
| 5 | C1-C2-C3-N4 -13°; C2-C3-N4-H16 -57°; C2-C3-N5-C6 51°; C3-N5-C6-C7 -148°; C6-C7-C8-C9 -129° | 11.5 |